Conformers (calculated, gas phase, atoms numbered as in the SMILES, hydrogens last, ±0.4 kJ/mol):

C[P@@](CC(=O)O[C@@]12CCC[C@@H]1CCCNCO2)c1ccncn1

conformer  shape                                                                                       relative energy (kJ/mol)
1          C1-P2-C3-C4 64°; P2-C3-C4-O5 -30°; C3-C4-O6-C7 -174°; C4-O6-C7-C8 59°; C1-P2-C18-C19 42°    0.00
2          C1-P2-C3-C4 -76°; P2-C3-C4-O5 101°; C3-C4-O6-C7 179°; C4-O6-C7-C8 61°; C1-P2-C18-C19 -150°  6.89
3          C1-P2-C3-C4 -176°; P2-C3-C4-O5 131°; C3-C4-O6-C7 174°; C4-O6-C7-C8 66°; C1-P2-C18-C19 126°  9.78
4          C1-P2-C3-C4 -75°; P2-C3-C4-O5 12°; C3-C4-O6-C7 -176°; C4-O6-C7-C8 59°; C1-P2-C18-C19 122°   10.15
5          C1-P2-C3-C4 169°; P2-C3-C4-O5 177°; C3-C4-O6-C7 -177°; C4-O6-C7-C8 61°; C1-P2-C18-C19 94°   11.77

Cc1ccc(CC(=S)OCC(C)(C)C)cc1

conformer  shape                                                                                            relative energy (kJ/mol)
1          C4-C5-C6-C7 96°; C5-C6-C7-S8 104°; C6-C7-O9-C10 175°; C7-O9-C10-C11 -176°; O9-C10-C11-C12 -62°   0.00
2          C4-C5-C6-C7 99°; C5-C6-C7-S8 104°; C6-C7-O9-C10 175°; C7-O9-C10-C11 -176°; O9-C10-C11-C12 61°    0.01
3          C4-C5-C6-C7 -76°; C5-C6-C7-S8 120°; C6-C7-O9-C10 175°; C7-O9-C10-C11 -166°; O9-C10-C11-C12 -59°  0.20
4          C4-C5-C6-C7 95°; C5-C6-C7-S8 105°; C6-C7-O9-C10 172°; C7-O9-C10-C11 -108°; O9-C10-C11-C12 62°    0.74
5          C4-C5-C6-C7 97°; C5-C6-C7-S8 105°; C6-C7-O9-C10 172°; C7-O9-C10-C11 -108°; O9-C10-C11-C12 62°    0.83